# Geometry, calculated (isolated molecules, Å, at the energy minimum)

## COC(=O)N(N)c1cncc(S(N)(=O)=O)c1S(C)(=O)=O, C8H12N4O6S2

Rotational constants (GHz): 0.571, 0.226, 0.191

32
COC(=O)N(N)c1cncc(S(N)(=O)=O)c1S(C)(=O)=O
H 1.42 2.44 0.64
H -0.91 -2.49 1.44
H -0.67 -3.73 0.38
S -0.11 0.79 1.29
O 1.63 -3.01 0.93
C -1.68 1.01 -2.50
H 3.28 -2.17 1.88
H 3.64 -3.15 0.45
O -1.04 1.76 1.80
H 1.79 1.65 2.21
N -1.62 -0.24 -2.96
H -0.99 -2.16 -2.54
O 2.15 -1.18 -0.29
H 2.14 0.78 0.68
N -2.62 3.23 0.10
O -0.14 3.58 -0.32
C -0.52 -0.87 -0.91
C 3.01 -3.07 1.32
N 0.02 -1.98 -0.22
H -2.37 3.09 1.07
O -0.00 -0.46 1.98
H 3.09 -3.95 1.95
C -1.05 -1.14 -2.18
C 1.49 1.50 1.18
S -1.36 3.15 -0.92
C 1.34 -1.98 0.13
C -0.61 0.44 -0.41
H -3.22 4.01 -0.12
O -1.81 3.76 -2.13
H -2.12 1.75 -3.14
N -0.94 -2.76 0.46
C -1.20 1.40 -1.25

## CN(C)C/C(O)=C/C1CC1, C8H15NO

Rotational constants (GHz): 3.576, 0.547, 0.537

25
CN(C)C/C(O)=C/C1CC1
C -0.02 -1.86 1.80
H 1.20 -1.52 -1.27
C -0.46 2.49 -0.52
C 1.31 -3.33 0.47
O 1.59 0.67 0.39
H 1.99 -0.11 0.80
C -0.97 3.36 -1.65
H -0.95 -2.39 1.54
H -0.27 -0.82 2.00
C -0.48 1.03 -0.68
H -0.46 4.29 -1.84
C 0.48 0.20 -0.25
H -1.33 2.85 -2.53
H 0.38 2.88 0.04
H 0.44 -3.92 0.14
C -1.77 3.23 -0.39
H 0.38 -2.30 2.71
H -1.32 0.58 -1.20
H 2.07 -3.38 -0.30
H -2.67 2.64 -0.42
C 0.49 -1.28 -0.47
H -1.80 4.07 0.28
N 0.97 -1.95 0.74
H -0.50 -1.63 -0.77
H 1.70 -3.79 1.38

## N#C[C@@](N)(CCc1ccccc1)c1ccco1, C14H14N2O

Rotational constants (GHz): 1.142, 0.263, 0.248

31
N#C[C@@](N)(CCc1ccccc1)c1ccco1
H 4.53 0.10 -0.53
C 3.47 -0.52 -2.30
N 0.85 0.69 2.85
C 0.39 -1.84 0.40
H 0.03 2.22 -0.12
H -1.32 -0.98 -0.65
H 0.44 -2.03 -2.31
C -0.70 0.52 0.72
H 0.74 0.86 -0.68
H -2.62 2.39 -0.64
O -2.65 0.74 2.17
C -4.04 2.12 1.10
H -1.61 -1.40 1.04
C 2.64 -0.81 -0.05
H -4.46 1.17 3.08
C 1.48 -1.41 -0.54
C 0.14 0.62 1.94
C -2.85 1.96 0.31
C 3.63 -0.37 -0.92
C 2.32 -1.12 -2.79
H 0.08 -2.86 0.16
C -2.05 1.12 1.01
H 4.24 -0.18 -2.98
C -3.86 1.36 2.21
H 0.77 -1.86 1.42
H 2.77 -0.68 1.02
C 1.34 -1.56 -1.92
H -4.90 2.71 0.87
N -0.14 1.26 -0.40
C -0.88 -0.97 0.35
H 2.19 -1.25 -3.86

## C#C[C@@H]1S[C@@H]2CCCN[C@@]2(O[C@@](C)(C(C)C)n2ccnc2)S1, C16H23N3OS2

Rotational constants (GHz): 0.411, 0.217, 0.175

45
C#C[C@@H]1S[C@@H]2CCCN[C@@]2(O[C@@](C)(C(C)C)n2ccnc2)S1
H 2.32 -0.44 -2.25
H 1.17 -3.85 1.86
H -0.51 2.63 5.79
H 1.61 -3.50 0.19
C 1.51 -3.07 1.19
H -1.67 2.91 -0.48
H -2.27 0.75 -3.26
H 2.35 0.61 -0.35
H -1.25 -0.29 -2.28
H 0.94 2.51 -1.31
N 0.41 1.65 -1.37
C 0.81 -0.85 0.14
C -0.24 1.41 -0.10
H 0.08 1.42 -3.41
C -1.70 1.88 -0.13
H -2.83 0.12 -0.64
C 0.13 -2.63 -2.94
S 0.58 2.40 1.23
C -0.50 1.69 -2.53
C 0.45 -1.30 2.61
H 2.95 -0.95 0.21
O -0.30 0.04 0.23
H -0.23 -0.45 2.64
H 1.43 -0.98 2.96
H 2.49 -2.75 1.52
H -0.37 -3.30 -3.61
C -1.66 0.72 -2.36
C -0.64 2.71 4.74
C 2.18 -0.20 0.35
C 0.52 -1.91 1.22
H -1.16 3.95 1.85
H -0.88 -2.84 -0.96
C -2.51 1.04 -1.12
H -0.90 2.70 -2.68
H 0.08 -2.05 3.31
C -0.14 -2.42 -1.61
C -0.78 2.80 3.55
H -0.48 -2.29 0.98
C -0.96 2.91 2.11
H 2.24 0.19 1.36
N 0.78 -1.48 -1.19
N 1.18 -1.84 -3.35
C 1.53 -1.16 -2.28
S -2.34 1.88 1.55
H -3.40 1.60 -1.39

## O=C(OCS)c1cccc(Br)c1, C8H7BrO2S

Rotational constants (GHz): 1.135, 0.250, 0.212

19
O=C(OCS)c1cccc(Br)c1
H 1.64 0.90 -0.56
H 0.72 -3.38 -0.98
S -0.12 -2.72 -3.12
C -1.23 0.52 1.23
C -1.28 1.77 1.84
H -1.99 -0.22 1.41
C -0.16 -1.14 -0.26
C -0.28 2.71 1.59
O 0.91 -1.33 -1.04
H -1.24 -2.93 -2.42
C -0.18 0.21 0.37
C 0.76 2.38 0.73
C 0.96 -2.60 -1.69
H 1.98 -2.69 -2.06
C 0.83 1.14 0.11
H -0.31 3.68 2.06
O -1.02 -1.97 -0.09
Br 2.11 3.66 0.39
H -2.09 2.01 2.50

## OB(O)OB(O)C[C@@H]1C[C@@H](Cl)[C@@H](F)CS[C@@H]1F, C7H13B2ClF2O4S

Rotational constants (GHz): 0.668, 0.231, 0.222

30
OB(O)OB(O)C[C@@H]1C[C@@H](Cl)[C@@H](F)CS[C@@H]1F
Cl 2.17 -2.93 -1.29
C 2.17 -1.68 0.01
H 2.04 -0.36 -2.55
C 0.83 -1.59 0.72
H -0.71 -2.62 -0.36
C -1.62 -1.08 0.82
H -0.82 1.78 2.42
H -1.65 4.31 1.48
B -1.55 0.45 1.22
H 2.58 1.20 -1.93
H 0.87 -0.69 1.34
B -2.27 2.72 0.54
H 2.70 0.33 0.35
O -2.94 3.47 -0.38
H -3.35 2.92 -1.05
O -1.58 3.35 1.54
C -0.48 -1.59 -0.08
H 2.91 -2.04 0.72
H -2.57 -1.28 0.33
F -1.69 -0.70 -1.90
O -0.81 0.82 2.29
F 4.05 -0.55 -0.86
O -2.27 1.36 0.47
C -0.41 -0.84 -1.40
C 2.72 -0.36 -0.50
H -1.60 -1.67 1.74
H 0.76 -2.43 1.41
H 0.17 -1.40 -2.13
S 0.34 0.81 -1.31
C 2.03 0.30 -1.68